Deprotonation enthalpies of CC(=O)c1cccc(C(=O)OCC(C)(C)C)c1 (computed, gas phase, 298.15 K, ±0.6 kcal/mol)

| ion formed | atom | deprotonation enthalpy (kcal/mol) |
| --- | --- | --- |
| [CH2-]C(=O)c1cccc(C(=O)OCC(C)(C)C)c1 | C | 358.0 |